## Reaction thermochemistry (calculated, gas phase, 298.15 K, machine-learned potential, ±3 kJ/mol)

reaction                                                                                                                                 type                                                heat of reaction (kJ/mol)  Gibbs energy of reaction (kJ/mol)
C[Si](C)(C)c1cnc(Nc2ccccc2)[nH]1 + chlorine (ClCl) -> C[Si](C)(C)c1cnc(Nc2ccccc2Cl)[nH]1 + hydrogen chloride (Cl)                        chlorination of the aromatic ring                   -127                       -124
C[Si](C)(C)c1cnc(Nc2ccccc2)[nH]1 + chlorine (ClCl) -> C[Si](C)(C)c1cnc(Nc2cccc(Cl)c2)[nH]1 + hydrogen chloride (Cl)                      chlorination of the aromatic ring                   -124                       -120
C[Si](C)(C)c1cnc(Nc2ccccc2)[nH]1 + nitric acid (O[N+](=O)[O-]) -> C[Si](C)(C)c1[nH]c(Nc2ccccc2)nc1[N+](=O)[O-] + water (O)               nitration of the aromatic ring with nitric acid     -135                       -125
C[Si](C)(C)c1cnc(Nc2ccccc2)[nH]1 + nitric acid (O[N+](=O)[O-]) -> C[Si](C)(C)c1cnc(Nc2ccccc2[N+](=O)[O-])[nH]1 + water (O)               nitration of the aromatic ring with nitric acid     -136                       -127
C[Si](C)(C)c1cnc(Nc2ccccc2)[nH]1 + chlorine (ClCl) -> C[Si](C)(CCl)c1cnc(Nc2ccccc2)[nH]1 + hydrogen chloride (Cl)                        chlorination of a saturated carbon                  -116                       -111
C[Si](C)(C)c1cnccn1 + chlorine (ClCl) -> C[Si](C)(C)c1nccnc1Cl + hydrogen chloride (Cl)                                                  chlorination of the aromatic ring                   -127                       -124
C[Si](C)(C)c1cnccn1 + chlorine (ClCl) -> C[Si](C)(C)c1cncc(Cl)n1 + hydrogen chloride (Cl)                                                chlorination of the aromatic ring                   -128                       -126
C[Si](C)(C)c1cnccn1 + chlorine (ClCl) -> C[Si](C)(CCl)c1cnccn1 + hydrogen chloride (Cl)                                                  chlorination of a saturated carbon                  -107                       -105
C[Si](C)(C)c1cnccn1 + nitric acid (O[N+](=O)[O-]) -> C[Si](C)(C)c1nccnc1[N+](=O)[O-] + water (O)                                         nitration of the aromatic ring with nitric acid     -112                       -105
C[Si](C)(C)c1cnccn1 + nitric acid (O[N+](=O)[O-]) -> C[Si](C)(C)c1cnc([N+](=O)[O-])cn1 + water (O)                                       nitration of the aromatic ring with nitric acid     -113                       -108
C[Si](C)(C)c1cnnc(Br)n1 + chlorine (ClCl) -> C[Si](C)(C)c1nc(Br)nnc1Cl + hydrogen chloride (Cl)                                          chlorination of the aromatic ring                   -119                       -116
C[Si](C)(C)c1cnnc(Br)n1 + hydrogen chloride (Cl) -> C[Si](C)(C)c1cnnc(Cl)n1 + hydrogen bromide (Br)                                      exchange of bromine for chlorine                    1                          1
C[Si](C)(C)c1cnnc(Br)n1 + nitric acid (O[N+](=O)[O-]) -> C[Si](C)(C)c1nc(Br)nnc1[N+](=O)[O-] + water (O)                                 nitration of the aromatic ring with nitric acid     -98                        -91
C[Si](C)(C)c1cnnc(Br)n1 + chlorine (ClCl) -> C[Si](C)(CCl)c1cnnc(Br)n1 + hydrogen chloride (Cl)                                          chlorination of a saturated carbon                  -103                       -100
C[Si](C)(C)c1cnsn1 + chlorine (ClCl) -> C[Si](C)(C)c1nsnc1Cl + hydrogen chloride (Cl)                                                    chlorination of the aromatic ring                   -121                       -118
C[Si](C)(C)c1cnsn1 + nitric acid (O[N+](=O)[O-]) -> C[Si](C)(C)c1nsnc1[N+](=O)[O-] + water (O)                                           nitration of the aromatic ring with nitric acid     -105                       -97
C[Si](C)(C)c1cnsn1 + chlorine (ClCl) -> C[Si](C)(CCl)c1cnsn1 + hydrogen chloride (Cl)                                                    chlorination of a saturated carbon                  -107                       -104
C[Si](C)(C)c1conn1 + chlorine (ClCl) -> C[Si](C)(C)c1nnoc1Cl + hydrogen chloride (Cl)                                                    chlorination of the aromatic ring                   -108                       -105
C[Si](C)(C)c1conn1 + chlorine (ClCl) -> C[Si](C)(CCl)c1conn1 + hydrogen chloride (Cl)                                                    chlorination of a saturated carbon                  -109                       -106
C[Si](C)(C)c1conn1 + nitric acid (O[N+](=O)[O-]) -> C[Si](C)(C)c1nnoc1[N+](=O)[O-] + water (O)                                           nitration of the aromatic ring with nitric acid     -85                        -77
C[Si](C)(C)c1csc2cccnc12 + nitric acid (O[N+](=O)[O-]) -> C[Si](C)(C)c1csc2c([N+](=O)[O-])ccnc12 + water (O)                             nitration of the aromatic ring with nitric acid     -119                       -112
C[Si](C)(C)c1csc2cccnc12 + chlorine (ClCl) -> C[Si](C)(C)c1c(Cl)sc2cccnc12 + hydrogen chloride (Cl)                                      chlorination of the aromatic ring                   -107                       -103
C[Si](C)(C)c1csc2cccnc12 + chlorine (ClCl) -> C[Si](C)(CCl)c1csc2cccnc12 + hydrogen chloride (Cl)                                        chlorination of a saturated carbon                  -109                       -107
C[Si](C)(C)c1csc2cccnc12 + chlorine (ClCl) -> C[Si](C)(C)c1csc2c(Cl)ccnc12 + hydrogen chloride (Cl)                                      chlorination of the aromatic ring                   -123                       -121
C[Si](C)(C)c1csc2cccnc12 + nitric acid (O[N+](=O)[O-]) -> C[Si](C)(C)c1csc2ccc([N+](=O)[O-])nc12 + water (O)                             nitration of the aromatic ring with nitric acid     -124                       -118
C[Si](C)(C)c1csnn1 + chlorine (ClCl) -> C[Si](C)(CCl)c1csnn1 + hydrogen chloride (Cl)                                                    chlorination of a saturated carbon                  -106                       -104
C[Si](C)(C)c1csnn1 + nitric acid (O[N+](=O)[O-]) -> C[Si](C)(C)c1nnsc1[N+](=O)[O-] + water (O)                                           nitration of the aromatic ring with nitric acid     -87                        -79
C[Si](C)(C)c1csnn1 + chlorine (ClCl) -> C[Si](C)(C)c1nnsc1Cl + hydrogen chloride (Cl)                                                    chlorination of the aromatic ring                   -99                        -96
C[Si](C)(C)c1nc(C(=O)c2cncnc2C(N)=O)ccc1C#N + water (O) -> C[Si](C)(C)c1nc(C(=O)c2cncnc2C(=O)O)ccc1C#N + ammonia (N)                     hydrolysis of the C(=O)-N bond                      32                         32
C[Si](C)(C)c1nc(C(=O)c2cncnc2C(N)=O)ccc1C#N + methane (C) -> C[Si](C)(C)c1nc(C=O)ccc1C#N + Cc1cncnc1C(N)=O                               exchange of groups with methane                     33                         17
C[Si](C)(C)c1nc(C(=O)c2cncnc2C(N)=O)ccc1C#N + water (O) -> C[Si](C)(C)c1nc(C(=O)c2cncnc2C(N)=O)ccc1C(N)=O                                addition of water to the C≡N bond                   -72                        -24
C[Si](C)(C)c1nc(C(=O)c2cncnc2C(N)=O)ccc1C#N + water (O) -> C[Si](C)(C)c1nc(C(O)(O)c2cncnc2C(N)=O)ccc1C#N                                 hydration of the carbonyl group                     -22                        29
C[Si](C)(C)c1nc(C(=O)c2cncnc2C(N)=O)ccc1C#N + hydrogen cyanide (C#N) -> C[Si](C)(C)c1nc(C(O)(C#N)c2cncnc2C(N)=O)ccc1C#N                  addition of hydrogen cyanide to the carbonyl group  -32                        18
C[Si](C)(C)c1nc(C(=O)c2cncnc2C(N)=O)ccc1C#N + hydroxylamine (NO) -> C[Si](C)(C)c1nc(C(=NO)c2cncnc2C(N)=O)ccc1C#N + water (O)             oxime formation                                     -50                        -44
C[Si](C)(C)c1nc(C(=O)c2cncnc2C(N)=O)ccc1C#N + chlorine (ClCl) -> C[Si](C)(CCl)c1nc(C(=O)c2cncnc2C(N)=O)ccc1C#N + hydrogen chloride (Cl)  chlorination of a saturated carbon                  -106                       -102
C[Si](C)(C)c1nc(C(=O)c2cncnc2C(N)=O)ccc1C#N + hydrogen ([H][H]) -> C[Si](C)(C)c1nc(C(O)c2cncnc2C(N)=O)ccc1C#N                            hydrogenation of the C=O bond                       -75                        -36